Torsional energies of FC(F)(F)C1CCCC1, calculated (isolated molecules, the rest relaxed at each angle, atoms numbered as in the SMILES, hydrogens last, ±0.1 kcal/mol)

F1-C2-C5-C6 angle (degrees): relative energy (kcal/mol)
- -120: 4.2
- -60: 0.0
- 0: 4.2
- 60: 0.0
- 120: 4.2
- 180: 0.0